Electron affinities of radicals (computed, gas phase, 298.15 K, ±0.6 kcal/mol)

| radical | anion | electron affinity (kcal/mol) |
| --- | --- | --- |
| [O]C(=O)C(O)C(=O)OCc1ccccc1 | O=C([O-])C(O)C(=O)OCc1ccccc1 | 100.2 |
| O=C(O)[C](O)C(=O)OCc1ccccc1 | O=C(O)[C-](O)C(=O)OCc1ccccc1 | 57.7 |